Conformers (computed, isolated molecules, atoms numbered as in the SMILES, hydrogens last, machine-learned potential, ±0.4 kJ/mol)

COCN(C(=O)O)c1ccncc1:

conformer	shape	ΔE (kJ/mol)
1	C1-O2-C3-N4 70°; O2-C3-N4-C5 -97°; C3-N4-C5-O6 -5°; N4-C5-O7-H19 -179°; C3-N4-C8-C9 -38°	0.00
2	C1-O2-C3-N4 -70°; O2-C3-N4-C5 104°; C3-N4-C5-O6 2°; N4-C5-O7-H19 -178°; C3-N4-C8-C9 -62°	5.43
3	C1-O2-C3-N4 -175°; O2-C3-N4-C5 83°; C3-N4-C5-O6 -173°; N4-C5-O7-H19 180°; C3-N4-C8-C9 27°	5.67
4	C1-O2-C3-N4 -70°; O2-C3-N4-C5 -78°; C3-N4-C5-O6 177°; N4-C5-O7-H19 -179°; C3-N4-C8-C9 47°	9.65
5	C1-O2-C3-N4 -72°; O2-C3-N4-C5 -85°; C3-N4-C5-O6 -1°; N4-C5-O7-H19 178°; C3-N4-C8-C9 52°	11.99

COCN(C(C)=O)C(=O)O:

conformer	shape	ΔE (kJ/mol)
1	C1-O2-C3-N4 -73°; O2-C3-N4-C5 -74°; C3-N4-C5-C6 -2°; C3-N4-C8-O9 1°; N4-C8-O10-H19 1°; hydrogen bond O10-H···O7 1.60 Å	0.00
2	C1-O2-C3-N4 171°; O2-C3-N4-C5 78°; C3-N4-C5-C6 4°; C3-N4-C8-O9 -4°; N4-C8-O10-H19 -1°; hydrogen bond O10-H···O7 1.60 Å	8.12
3	C1-O2-C3-N4 72°; O2-C3-N4-C5 -105°; C3-N4-C5-C6 -6°; C3-N4-C8-O9 7°; N4-C8-O10-H19 -2°; hydrogen bond O10-H···O7 1.60 Å	17.41
4	C1-O2-C3-N4 -72°; O2-C3-N4-C5 102°; C3-N4-C5-C6 176°; C3-N4-C8-O9 170°; N4-C8-O10-H19 178°	18.29
5	C1-O2-C3-N4 -176°; O2-C3-N4-C5 88°; C3-N4-C5-C6 -177°; C3-N4-C8-O9 176°; N4-C8-O10-H19 -180°	23.97

19
COCN(C(C)=O)C(=O)O conformer 1, 0.00 kJ/mol
C -1.650 -1.381 -1.084
O -0.866 -1.504 0.097
C -0.790 -0.321 0.830
N 0.065 0.688 0.203
C 1.439 0.540 0.223
C 1.995 -0.651 0.951
O 2.190 1.344 -0.316
C -0.605 1.762 -0.469
O -1.803 1.812 -0.491
O 0.177 2.653 -1.037
H -1.701 -2.372 -1.523
H -2.652 -1.024 -0.846
H -1.190 -0.693 -1.795
H -0.373 -0.584 1.797
H -1.766 0.141 0.952
H 1.862 -0.522 2.025
H 1.494 -1.567 0.651
H 3.055 -0.702 0.730
H 1.119 2.380 -0.895

19
COCN(C(C)=O)C(=O)O conformer 2, 8.12 kJ/mol
C 2.701 0.493 -0.191
O 1.360 0.527 0.256
C 0.618 -0.530 -0.295
N -0.669 -0.576 0.354
C -1.661 0.319 0.006
C -1.374 1.267 -1.123
O -2.744 0.345 0.579
C -0.767 -1.483 1.465
O 0.154 -2.194 1.748
O -1.916 -1.471 2.104
H 3.209 1.335 0.265
H 2.758 0.584 -1.280
H 3.188 -0.436 0.114
H 0.482 -0.385 -1.369
H 1.108 -1.485 -0.113
H -0.425 1.777 -0.972
H -2.188 1.981 -1.163
H -1.331 0.724 -2.067
H -2.502 -0.794 1.683

19
COCN(C(C)=O)C(=O)O conformer 3, 17.41 kJ/mol
C -1.213 -0.312 1.883
O -1.111 0.986 1.336
C 0.035 1.191 0.573
N -0.007 0.487 -0.710
C 0.714 -0.660 -0.963
C 1.697 -1.141 0.072
O 0.596 -1.283 -2.013
C -0.871 1.109 -1.683
O -1.371 2.168 -1.443
O -1.043 0.443 -2.805
H -2.137 -0.340 2.450
H -0.374 -0.524 2.553
H -1.258 -1.077 1.103
H 0.072 2.253 0.363
H 0.929 0.876 1.108
H 2.466 -0.393 0.254
H 2.155 -2.040 -0.324
H 1.210 -1.367 1.017
H -0.489 -0.376 -2.770

19
COCN(C(C)=O)C(=O)O conformer 4, 18.29 kJ/mol
C 0.350 0.611 -2.407
O 1.173 -0.346 -1.760
C 0.485 -1.147 -0.853
N 0.102 -0.428 0.370
C -1.242 -0.002 0.487
C -1.701 0.664 1.750
O -2.000 -0.207 -0.434
C 1.076 -0.124 1.308
O 0.949 0.593 2.267
O 2.232 -0.748 1.018
H 0.969 1.091 -3.158
H -0.508 0.132 -2.882
H -0.014 1.364 -1.706
H 1.155 -1.952 -0.580
H -0.440 -1.531 -1.277
H -1.231 1.638 1.860
H -2.778 0.769 1.671
H -1.430 0.086 2.628
H 2.850 -0.461 1.699

COCN(CC(=O)O)C(=O)O:

conformer	shape	ΔE (kJ/mol)
1	C1-O2-C3-N4 -71°; O2-C3-N4-C5 -72°; C3-N4-C5-C6 -86°; N4-C5-C6-O7 5°; C5-C6-O8-H19 -179°	0.00
2	C1-O2-C3-N4 176°; O2-C3-N4-C5 -75°; C3-N4-C5-C6 -79°; N4-C5-C6-O7 1°; C5-C6-O8-H19 -180°	7.50
3	C1-O2-C3-N4 179°; O2-C3-N4-C5 -72°; C3-N4-C5-C6 96°; N4-C5-C6-O7 151°; C5-C6-O8-H19 -7°; hydrogen bond O8-H···O2 1.81 Å	8.07
4	C1-O2-C3-N4 -178°; O2-C3-N4-C5 71°; C3-N4-C5-C6 87°; N4-C5-C6-O7 -4°; C5-C6-O8-H19 179°	8.90
5	C1-O2-C3-N4 64°; O2-C3-N4-C5 -108°; C3-N4-C5-C6 -83°; N4-C5-C6-O7 -178°; C5-C6-O8-H19 -179°	13.70

COCN(CC(C)=O)C(=O)O:

conformer	shape	ΔE (kJ/mol)
1	C1-O2-C3-N4 -70°; O2-C3-N4-C5 -73°; C3-N4-C5-C6 -85°; N4-C5-C6-C7 -171°; C3-N4-C9-O10 171°	0.00
2	C1-O2-C3-N4 -70°; O2-C3-N4-C5 -68°; C3-N4-C5-C6 -88°; N4-C5-C6-C7 -27°; C3-N4-C9-O10 -180°	4.96
3	C1-O2-C3-N4 175°; O2-C3-N4-C5 -73°; C3-N4-C5-C6 80°; N4-C5-C6-C7 38°; C3-N4-C9-O10 -174°	6.11
4	C1-O2-C3-N4 -177°; O2-C3-N4-C5 68°; C3-N4-C5-C6 -83°; N4-C5-C6-C7 -30°; C3-N4-C9-O10 -4°	8.42

COCN(CCO)C(=O)O:

conformer	shape	ΔE (kJ/mol)
1	C1-O2-C3-N4 72°; O2-C3-N4-C5 77°; C3-N4-C5-C6 -83°; N4-C5-C6-O7 75°; C5-C6-O7-H20 -54°; hydrogen bond O7-H···O2 1.90 Å	0.00
2	C1-O2-C3-N4 176°; O2-C3-N4-C5 83°; C3-N4-C5-C6 -84°; N4-C5-C6-O7 71°; C5-C6-O7-H20 -59°; hydrogen bond O7-H···O2 1.89 Å	3.27
3	C1-O2-C3-N4 -70°; O2-C3-N4-C5 -71°; C3-N4-C5-C6 -99°; N4-C5-C6-O7 64°; C5-C6-O7-H20 -172°	7.99
4	C1-O2-C3-N4 71°; O2-C3-N4-C5 68°; C3-N4-C5-C6 -93°; N4-C5-C6-O7 -177°; C5-C6-O7-H20 73°	11.94

COCN(COC)C(=O)O:

conformer	shape	ΔE (kJ/mol)
1	C1-O2-C3-N4 -71°; O2-C3-N4-C5 -77°; C3-N4-C5-O6 -80°; N4-C5-O6-C7 177°; C3-N4-C8-O9 -6°	0.00
2	C1-O2-C3-N4 -70°; O2-C3-N4-C5 -75°; C3-N4-C5-O6 -76°; N4-C5-O6-C7 179°; C3-N4-C8-O9 178°	1.89
3	C1-O2-C3-N4 75°; O2-C3-N4-C5 85°; C3-N4-C5-O6 -71°; N4-C5-O6-C7 -67°; C3-N4-C8-O9 -1°	2.56
4	C1-O2-C3-N4 70°; O2-C3-N4-C5 77°; C3-N4-C5-O6 -80°; N4-C5-O6-C7 -72°; C3-N4-C8-O9 2°	2.73